Computed vibrations (isolated molecules, harmonic)

C[C@@]1(F)C[C@@H]([C@](F)(C#N)N[C@H]2CC[C@@H](C(=O)O)C2)S[C@@]1(Cl)C#N, C14H16ClF2N3O2S

Vibrational wavenumbers, cm⁻¹: 18, 21, 33, 45, 55, 82, 99, 107, 122, 134, 157, 160, 177, 201, 211, 222, 226, 240, 248, 257, 286, 308, 340, 344, 382, 395, 432, 436, 459, 493, 503, 508, 515, 556, 563, 591, 597, 608, 634, 671, 738, 751, 766, 771, 786, 831, 848, 861, 871, 877, 926, 940, 962, 965, 970, 992, 997, 1031, 1040, 1050, 1066, 1108, 1120, 1148, 1153, 1173, 1188, 1201, 1215, 1242, 1252, 1256, 1266, 1293, 1302, 1311, 1319, 1334, 1335, 1346, 1356, 1383, 1391, 1424, 1441, 1483, 1486, 1495, 1496, 1503, 1510, 1529, 1792, 2283, 2295, 3057, 3058, 3068, 3072, 3075, 3079, 3104, 3105, 3114, 3127, 3131, 3134, 3146, 3151, 3487, 3763
Zero-point energy: 775 kJ/mol
Entropy at 298.15 K (vibrations below 60 cm^-1 counted as 60): 660.3 J/(mol K)
Rotational constants (GHz): 0.389, 0.139, 0.118

C[C@@]1(F)C[C@@H]([C@](F)(C#N)N[C@H]2CC[C@H](C(=O)O)C2)S[C@]1(Cl)C#N, C14H16ClF2N3O2S

Vibrational wavenumbers, cm⁻¹: 12, 21, 32, 36, 41, 56, 74, 102, 113, 126, 136, 154, 187, 197, 211, 215, 229, 235, 260, 264, 277, 304, 309, 353, 384, 400, 418, 429, 457, 460, 481, 495, 508, 549, 560, 594, 601, 619, 621, 663, 670, 727, 753, 769, 802, 810, 829, 841, 861, 899, 910, 936, 959, 964, 966, 994, 1005, 1025, 1052, 1084, 1097, 1117, 1120, 1136, 1144, 1162, 1203, 1224, 1230, 1242, 1262, 1267, 1288, 1292, 1307, 1314, 1329, 1333, 1336, 1353, 1367, 1382, 1385, 1407, 1424, 1478, 1488, 1496, 1496, 1500, 1512, 1526, 1818, 2293, 2297, 3031, 3042, 3060, 3069, 3070, 3084, 3106, 3115, 3125, 3126, 3133, 3141, 3144, 3164, 3514, 3774
Zero-point energy: 774 kJ/mol
Entropy at 298.15 K (vibrations below 60 cm^-1 counted as 60): 670.9 J/(mol K)
Rotational constants (GHz): 0.557, 0.099, 0.095

C[C@@]1(F)C[C@@H]([C@@H](O)c2c[nH]cn2)[C@@H](O)[C@@H]1S(=O)(=O)c1cscn1, C13H16FN3O4S2

Vibrational wavenumbers, cm⁻¹: 16, 26, 42, 55, 65, 83, 115, 132, 147, 173, 180, 210, 220, 234, 234, 247, 258, 272, 303, 322, 339, 349, 392, 410, 442, 461, 489, 505, 538, 550, 558, 594, 610, 638, 655, 659, 689, 716, 743, 778, 783, 791, 821, 825, 832, 841, 845, 851, 876, 892, 922, 930, 953, 958, 960, 971, 1002, 1053, 1065, 1081, 1096, 1101, 1117, 1145, 1148, 1173, 1178, 1222, 1229, 1232, 1243, 1248, 1276, 1297, 1303, 1312, 1336, 1339, 1342, 1354, 1366, 1384, 1389, 1396, 1422, 1450, 1456, 1474, 1480, 1485, 1494, 1503, 1507, 1538, 1610, 3049, 3050, 3058, 3063, 3081, 3093, 3118, 3130, 3153, 3233, 3269, 3269, 3282, 3531, 3679, 3723
Zero-point energy: 784 kJ/mol
Entropy at 298.15 K (vibrations below 60 cm^-1 counted as 60): 624.6 J/(mol K)
Rotational constants (GHz): 0.306, 0.177, 0.131

C[C@@]1(F)C[C@@H]([C@@H](O)c2c[nH]cn2)[C@@H](O)[C@H]1S(=O)(=O)c1cscn1, C13H16FN3O4S2

Vibrational wavenumbers, cm⁻¹: 20, 30, 42, 48, 52, 72, 85, 122, 135, 170, 196, 205, 212, 238, 249, 270, 284, 293, 301, 321, 331, 366, 398, 419, 438, 468, 488, 496, 511, 525, 555, 563, 598, 617, 650, 654, 676, 684, 698, 744, 763, 784, 795, 817, 832, 841, 849, 860, 892, 894, 913, 928, 935, 947, 960, 965, 1002, 1025, 1057, 1089, 1102, 1111, 1132, 1137, 1151, 1173, 1202, 1211, 1229, 1237, 1244, 1253, 1260, 1269, 1296, 1299, 1317, 1339, 1345, 1356, 1367, 1372, 1383, 1399, 1420, 1442, 1449, 1471, 1474, 1489, 1495, 1503, 1512, 1524, 1609, 3037, 3055, 3065, 3072, 3080, 3094, 3135, 3138, 3154, 3234, 3260, 3268, 3296, 3681, 3716, 3744
Zero-point energy: 783 kJ/mol
Entropy at 298.15 K (vibrations below 60 cm^-1 counted as 60): 629.5 J/(mol K)
Rotational constants (GHz): 0.287, 0.186, 0.130

C[C@@]1(F)C[C@H]2CCCC[C@H]2C1, C10H17F

Vibrational wavenumbers, cm⁻¹: 43, 141, 166, 244, 269, 277, 308, 356, 362, 399, 439, 449, 505, 568, 600, 650, 780, 797, 821, 848, 870, 890, 914, 926, 938, 961, 993, 1024, 1031, 1060, 1074, 1094, 1106, 1117, 1153, 1190, 1212, 1236, 1244, 1272, 1277, 1289, 1296, 1326, 1346, 1349, 1365, 1376, 1384, 1390, 1402, 1410, 1417, 1477, 1485, 1488, 1492, 1494, 1498, 1503, 1510, 3009, 3017, 3017, 3025, 3034, 3042, 3044, 3052, 3056, 3065, 3067, 3074, 3079, 3110, 3111, 3125, 3128
Zero-point energy: 670 kJ/mol
Entropy at 298.15 K (vibrations below 60 cm^-1 counted as 60): 404.7 J/(mol K)
Rotational constants (GHz): 2.140, 0.765, 0.696

C[C@]1(F)C[C@H]2CCCC[C@H]2C1, C10H17F

Vibrational wavenumbers, cm⁻¹: 63, 136, 171, 241, 272, 286, 334, 353, 357, 420, 428, 453, 480, 561, 600, 662, 776, 789, 831, 852, 870, 884, 920, 931, 940, 961, 981, 1018, 1042, 1060, 1068, 1092, 1116, 1120, 1156, 1174, 1209, 1227, 1250, 1270, 1284, 1293, 1304, 1318, 1347, 1352, 1368, 1375, 1378, 1390, 1405, 1412, 1416, 1476, 1487, 1488, 1492, 1496, 1500, 1503, 1513, 3007, 3013, 3022, 3028, 3033, 3036, 3040, 3048, 3061, 3063, 3074, 3078, 3084, 3104, 3110, 3123, 3127
Zero-point energy: 670 kJ/mol
Entropy at 298.15 K (vibrations below 60 cm^-1 counted as 60): 403.5 J/(mol K)
Rotational constants (GHz): 2.072, 0.808, 0.739